## Electron affinities of radicals, computed (isolated molecules, 298.15 K, from a machine-learned potential, ±0.02 eV)

radical                   anion                      electron affinity (eV)
COCC1CC[N]1               COCC1CC[N-]1               0.863
CCOC1CC[N]CN1             CCOC1CC[N-]CN1             1.157
[O]NCc1nnon1              [O-]NCc1nnon1              1.162
O[N]Cc1nnon1              O[N-]Cc1nnon1              1.194
CCOC1CCNC[N]1             CCOC1CCNC[N-]1             1.313
COCC(=O)N(C)C[NH]         COCC(=O)N(C)C[NH-]         1.608
[CH2]C(=O)OCCC(C)C        [CH2-]C(=O)OCCC(C)C        1.787
CC(C)C1N[C]1S(C)=O        CC(C)C1N[C-]1S(C)=O        1.848
CC(C)C1[N]C1S(C)=O        CC(C)C1[N-]C1S(C)=O        2.002
[CH2]S(=O)C1NC1C(C)C      [CH2-]S(=O)C1NC1C(C)C      2.091
C=CS(=O)(=O)[CH]CCO       C=CS(=O)(=O)[CH-]CCO       2.442
C#Cc1cnccc1[NH]           C#Cc1cnccc1[NH-]           2.550
C=CS(=O)(=O)CCC[O]        C=CS(=O)(=O)CCC[O-]        2.604
O=[N+]([O-])c1nc([S])cs1  O=[N+]([O-])c1nc([S-])cs1  3.032
[C]#Cc1cnccc1N            [C-]#Cc1cnccc1N            3.295
[O]B(O)OCC1CC1            [O-]B(O)OCC1CC1            3.314
[NH]C(=O)c1ccncc1         [NH-]C(=O)c1ccncc1         3.353